Enthalpies of homolysis (computed, isolated molecules, 298.15 K, from a machine-learned potential, ±0.4 kcal/mol)

COCCCC=O:

bond	radicals formed	enthalpy of homolysis (kcal/mol)
C-O	methyl radical, [CH3] + [O]CCCC=O	83.4
C-C	[CH2]COC + [CH2]C=O	84.3
C-C	[CH2]CCOC + formyl radical, [CH]=O	84.6
C-O	methoxy radical, C[O] + [CH2]CCC=O	86.7
C-C	[CH2]OC + [CH2]CC=O	87.2
C-H	COCCC[C]=O + hydrogen atom, [H]	89.3
C-H	COCC[CH]C=O + hydrogen atom, [H]	91.0
C-H	CO[CH]CCC=O + hydrogen atom, [H]	95.4
C-H	[CH2]OCCCC=O + hydrogen atom, [H]	96.2
C-H	COC[CH]CC=O + hydrogen atom, [H]	100.3

COCCCCCl:

bond	radicals formed	enthalpy of homolysis (kcal/mol)
C-O	methyl radical, [CH3] + [O]CCCCCl	83.9
C-Cl	[CH2]CCCOC + chlorine atom, [Cl]	85.5
C-O	methoxy radical, C[O] + [CH2]CCCCl	86.3
C-C	[CH2]OC + [CH2]CCCl	87.3
C-C	[CH2]CCOC + [CH2]Cl	89.3
C-C	[CH2]COC + [CH2]CCl	90.4
C-H	CO[CH]CCCCl + hydrogen atom, [H]	94.9
C-H	[CH2]OCCCCCl + hydrogen atom, [H]	96.3
C-H	COCCC[CH]Cl + hydrogen atom, [H]	97.5
C-H	COCC[CH]CCl + hydrogen atom, [H]	98.3
C-H	COC[CH]CCCl + hydrogen atom, [H]	100.2

COCCCF:

bond	radicals formed	enthalpy of homolysis (kcal/mol)
C-O	methyl radical, [CH3] + [O]CCCF	84.0
C-O	methoxy radical, C[O] + [CH2]CCF	86.5
C-C	[CH2]OC + [CH2]CF	88.1
C-C	[CH2]COC + [CH2]F	93.2
C-H	CO[CH]CCF + hydrogen atom, [H]	95.5
C-H	[CH2]OCCCF + hydrogen atom, [H]	96.4
C-H	COCC[CH]F + hydrogen atom, [H]	100.1
C-H	COC[CH]CF + hydrogen atom, [H]	101.7
C-F	[CH2]CCOC + fluorine atom, [F]	113.8

COCCCOC(C)=O:

bond	radicals formed	enthalpy of homolysis (kcal/mol)
C-O	methyl radical, [CH3] + CC(=O)OCCC[O]	84.0
C-O	methoxy radical, C[O] + [CH2]CCOC(C)=O	86.6
C-C	[CH2]OC + [CH2]COC(C)=O	88.1
C-O	[CH2]CCOC + CC([O])=O	89.8
C-C	[CH2]COC + [CH2]OC(C)=O	90.7
C-C	COCCCO[C]=O + methyl radical, [CH3]	93.9
C-H	CO[CH]CCOC(C)=O + hydrogen atom, [H]	95.4
C-H	[CH2]OCCCOC(C)=O + hydrogen atom, [H]	96.3
C-H	[CH2]C(=O)OCCCOC + hydrogen atom, [H]	98.5
C-H	COCC[CH]OC(C)=O + hydrogen atom, [H]	98.7
C-O	COCCC[O] + acetyl radical, C[C]=O	99.6
C-H	COC[CH]COC(C)=O + hydrogen atom, [H]	101.3